## Conformers (computed, isolated molecules, atoms numbered as in the SMILES, hydrogens last, machine-learned potential, ±0.1 kcal/mol)

### CN[C@H]1CS[C@H]2CCC[C@H]2C1

conformer	shape	relative energy (kcal/mol)
1	C1-N2-C3-C4 64°; N2 on C3 equatorial; C7 on C6 axial; C9 on C10 equatorial	0.00
2	C1-N2-C3-C4 165°; N2 on C3 equatorial; C7 on C6 axial; C9 on C10 equatorial	0.07
3	C1-N2-C3-C4 177°	2.58
4	C1-N2-C3-C4 67°	2.67
5	C1-N2-C3-C4 66°	3.43

### CN[C@H]1CS[C@H]2CCC[C@@H]2C1

conformer	shape	relative energy (kcal/mol)
1	C1-N2-C3-C4 80°	0.00
2	C1-N2-C3-C4 174°	0.33
3	C1-N2-C3-C4 173°	1.21
4	C1-N2-C3-C4 -60°	2.42